**Effects of one substituent, calculated (gas phase, 298.15 K, machine-learned potential, ±0.6 kcal/mol)**

**Bond dissociation enthalpy**

substituent	molecule	product	bond dissociation enthalpy (kcal/mol)
fluoro	O=C(OCO)C(O)F	[O]C(F)C(=O)OCO + [H]	108.8
acetamido	CC(=O)NC(O)C(=O)OCO	CC(=O)NC([O])C(=O)OCO + [H]	109.4
dimethylamino	CN(C)C(O)C(=O)OCO	CN(C)C([O])C(=O)OCO + [H]	110.1
cyclopropyl	O=C(OCO)C(O)C1CC1	[O]C(C(=O)OCO)C1CC1 + [H]	110.5
methoxy	COC(O)C(=O)OCO	COC([O])C(=O)OCO + [H]	110.7

**Hydrogenation of the C=O bond with [H][H]**

substituent	molecule	product	reaction enthalpy (kcal/mol)
methoxy	COC(CC=O)CCCO	COC(CCO)CCCO	-17.5
cyanomethyl	N#CCC(CC=O)CCCO	N#CCC(CCO)CCCO	-16.0
H	O=CCCCCCO	OCCCCCCO	-15.8
trimethylsilyl	C[Si](C)(C)C(CC=O)CCCO	C[Si](C)(C)C(CCO)CCCO	-15.1
fluoromethyl	O=CCC(CF)CCCO	OCCCC(CF)CCO	-13.9